**Calculated enthalpies of isomers (isolated molecules, 298.15 K)**

**C9H8N2O5 (±0.7 kcal/mol)**

{"isomer": "CC(=O)Oc1cc(C(=O)O)cc(C(N)=O)n1", "relative_enthalpy_kcal_per_mol": 0.0}
{"isomer": "COC(=O)c1nccc(C(=O)CC(=O)O)n1", "relative_enthalpy_kcal_per_mol": 30.9}
{"isomer": "O=C(C[N+](=O)[O-])Nc1cccc(C(=O)O)c1", "relative_enthalpy_kcal_per_mol": 74.2}
{"isomer": "O=C(O)CNC(=O)c1cccc([N+](=O)[O-])c1", "relative_enthalpy_kcal_per_mol": 74.4}
{"isomer": "NC(=O)COC(=O)c1cccc([N+](=O)[O-])c1", "relative_enthalpy_kcal_per_mol": 79.7}
{"isomer": "O=C(O)N(c1ccc([N+](=O)[O-])cc1)[C@H]1CO1", "relative_enthalpy_kcal_per_mol": 112.1}
{"isomer": "O=C(O)C/C(=N\\O)c1ccc([N+](=O)[O-])cc1", "relative_enthalpy_kcal_per_mol": 118.3}
{"isomer": "O=C(COc1ccccc1)O/N=C/[N+](=O)[O-]", "relative_enthalpy_kcal_per_mol": 157.8}
{"isomer": "O=[N+]([O-])c1ccc(/C=C/[C@H](O)[N+](=O)[O-])cc1", "relative_enthalpy_kcal_per_mol": 169.6}
{"isomer": "O=[N+]([O-])CO/C=C\\c1ccc([N+](=O)[O-])cc1", "relative_enthalpy_kcal_per_mol": 181.2}

**C6H7N7O3S (±0.7 kcal/mol)**

{"isomer": "NS(=O)(=O)c1c[nH]cc1C(=O)Nc1nn[nH]n1", "relative_enthalpy_kcal_per_mol": 0.0}
{"isomer": "CC(=O)c1[nH]ncc1NS(=O)(=O)c1nnn[nH]1", "relative_enthalpy_kcal_per_mol": 31.6}

**C9H11F3 (±0.2 kcal/mol)**

{"isomer": "CC[C@@H]1C=C[C@H](C(F)(F)F)C=C1", "relative_enthalpy_kcal_per_mol": 0.0}
{"isomer": "CC[C@@H]1C=C[C@@H](C(F)(F)F)C=C1", "relative_enthalpy_kcal_per_mol": 0.3}